## Conformers, computed (gas phase, atoms numbered as in the SMILES, hydrogens last, machine-learned potential, ±0.1 kcal/mol)

### C=C/C=N\[SiH3]

conformer: shape, ΔE (kcal/mol)
- 1: C1-C2-C3-N4 -179°, 0.00
- 2: C1-C2-C3-N4 33°, 3.29

### C=C/C=N\[Si](C)(C)C

- 1: C1-C2-C3-N4 180°; C3-N4-Si5-C6 -62°, 0.00
- 2: C1-C2-C3-N4 -40°; C3-N4-Si5-C6 101°, 3.65

### C=C/C=N/c1ccc(F)cc1

- 1: C1-C2-C3-N4 180°; C3-N4-C5-C6 42°, 0.00
- 2: C1-C2-C3-N4 6°; C3-N4-C5-C6 42°, 2.69

### C=C/C=N\c1ccc(F)cc1

- 1: C1-C2-C3-N4 179°; C3-N4-C5-C6 91°, 0.00
- 2: C1-C2-C3-N4 27°; C3-N4-C5-C6 -113°, 3.86

### C=C/C=N/c1ccc(N)cc1

- 1: C1-C2-C3-N4 180°; C3-N4-C5-C6 -146°; C7-C8-N9-H18 -27°, 0.00
- 2: C1-C2-C3-N4 -7°; C3-N4-C5-C6 146°; C7-C8-N9-H18 -156°, 2.78

### C=C/C=N\c1ccc(N)cc1

- 1: C1-C2-C3-N4 -178°; C3-N4-C5-C6 -127°; C7-C8-N9-H18 156°, 0.00
- 2: C1-C2-C3-N4 -180°; C3-N4-C5-C6 92°; C7-C8-N9-H18 155°, 0.32
- 3: C1-C2-C3-N4 -27°; C3-N4-C5-C6 117°; C7-C8-N9-H18 155°, 4.10